Isomers of C6H9NO3S, calculated (gas phase, 298.15 K, from a machine-learned potential, ±0.9 kJ/mol)

| isomer | ΔH relative to the lowest isomer listed (kJ/mol) |
| --- | --- |
| C[S@](=O)[C@@H](O)C(=O)CCC#N | 0.0 |
| C[S@](=O)[C@H](O)C(=O)CCC#N | 3.7 |